Computed conformers (isolated molecules, atoms numbered as in the SMILES, hydrogens last, ±0.1 kcal/mol):

**C=CC/C=N/COC**

conformer: shape, ΔE (kcal/mol)
1: C1-C2-C3-C4 -114°; C2-C3-C4-N5 -117°; C4-N5-C6-O7 0°; N5-C6-O7-C8 -180°, 0.00
2: C1-C2-C3-C4 122°; C2-C3-C4-N5 -124°; C4-N5-C6-O7 0°; N5-C6-O7-C8 179°, 0.37
3: C1-C2-C3-C4 114°; C2-C3-C4-N5 115°; C4-N5-C6-O7 -128°; N5-C6-O7-C8 -69°, 0.50
4: C1-C2-C3-C4 -15°; C2-C3-C4-N5 116°; C4-N5-C6-O7 -129°; N5-C6-O7-C8 -69°, 1.04
5: C1-C2-C3-C4 -128°; C2-C3-C4-N5 -4°; C4-N5-C6-O7 -136°; N5-C6-O7-C8 66°, 1.30

19
C=CC/C=N/COC conformer 1, 0.00 kcal/mol
C -0.2829 -3.7285 -0.2377
C -0.2590 -2.5900 -0.9282
C 0.8876 -1.6218 -0.9225
C 0.4919 -0.3208 -0.2883
N 0.4980 0.7563 -0.9595
C 0.1086 1.9776 -0.3195
O -0.2549 1.8218 1.0315
C -0.6335 3.0548 1.5986
H 0.5591 -4.0315 0.3709
H -1.1392 -4.3866 -0.2662
H -1.1181 -2.3104 -1.5278
H 1.2254 -1.4132 -1.9373
H 1.7176 -2.0544 -0.3594
H 0.1886 -0.3498 0.7581
H 0.9495 2.6763 -0.4016
H -0.7316 2.3962 -0.8858
H 0.1925 3.7718 1.5741
H -0.9112 2.8653 2.6308
H -1.4885 3.4866 1.0698

19
C=CC/C=N/COC conformer 2, 0.37 kcal/mol
C 1.9535 -0.1459 3.2109
C 0.7356 -0.0719 2.6784
C 0.2867 1.0231 1.7566
C -0.1700 0.4798 0.4359
N 0.3452 0.8902 -0.6482
C -0.1237 0.3465 -1.8886
O -1.1448 -0.6115 -1.7386
C -1.5719 -1.1000 -2.9890
H 2.7028 0.6054 3.0005
H 2.2298 -0.9561 3.8695
H 0.0088 -0.8448 2.9054
H 1.0860 1.7424 1.5882
H -0.5578 1.5492 2.2136
H -0.9544 -0.2777 0.4490
H -0.4831 1.1811 -2.5018
H 0.7357 -0.1013 -2.4009
H -1.9734 -0.2953 -3.6123
H -2.3538 -1.8294 -2.8013
H -0.7513 -1.5836 -3.5273

19
C=CC/C=N/COC conformer 3, 0.50 kcal/mol
C 1.6853 2.1288 2.7743
C 0.8189 1.8908 1.7915
C 1.1814 1.2527 0.4818
C 0.5246 -0.0877 0.3395
N -0.3529 -0.3173 -0.5455
C -0.9242 -1.6522 -0.5585
O -0.8571 -2.2159 -1.8343
C -1.7216 -1.5766 -2.7551
H 1.3717 2.5821 3.7033
H 2.7336 1.8823 2.6688
H -0.2259 2.1478 1.9250
H 2.2649 1.1251 0.4325
H 0.8624 1.8732 -0.3548
H 0.8317 -0.8581 1.0582
H -0.3900 -2.3358 0.1072
H -1.9682 -1.5660 -0.2348
H -2.7593 -1.6394 -2.4136
H -1.6218 -2.1046 -3.6983
H -1.4536 -0.5292 -2.8873

19
C=CC/C=N/COC conformer 4, 1.04 kcal/mol
C -3.1184 0.1130 0.2035
C -2.7434 -0.4044 -0.9654
C -1.3250 -0.4881 -1.4585
C -0.3812 0.3805 -0.6935
N 0.5685 -0.1006 -0.0053
C 1.4047 0.8547 0.6987
O 2.7578 0.6312 0.4378
C 3.2285 -0.5721 1.0159
H -4.1573 0.1258 0.4981
H -2.4011 0.5236 0.9012
H -3.4978 -0.8175 -1.6243
H -0.9682 -1.5175 -1.4090
H -1.3004 -0.1883 -2.5100
H -0.5555 1.4625 -0.7495
H 1.1992 1.8849 0.3945
H 1.2001 0.7409 1.7701
H 2.7006 -1.4366 0.6151
H 4.2852 -0.6427 0.7778
H 3.1038 -0.5492 2.1027

**C=CC/C=N\COC**

1: C1-C2-C3-C4 -10°; C2-C3-C4-N5 91°; C4-N5-C6-O7 -168°; N5-C6-O7-C8 -65°, 0.00
2: C1-C2-C3-C4 -8°; C2-C3-C4-N5 91°; C4-N5-C6-O7 178°; N5-C6-O7-C8 66°, 0.09
3: C1-C2-C3-C4 115°; C2-C3-C4-N5 104°; C4-N5-C6-O7 -169°; N5-C6-O7-C8 -66°, 0.34
4: C1-C2-C3-C4 -119°; C2-C3-C4-N5 93°; C4-N5-C6-O7 175°; N5-C6-O7-C8 66°, 0.38
5: C1-C2-C3-C4 -114°; C2-C3-C4-N5 -98°; C4-N5-C6-O7 -177°; N5-C6-O7-C8 -66°, 0.39

19
C=CC/C=N\COC conformer 1, 0.00 kcal/mol
C -1.8434 -1.6863 1.1772
C -2.3231 -0.4608 0.9741
C -1.4942 0.7913 0.8480
C -0.0506 0.5815 1.2181
N 0.9050 0.2597 0.4461
C 0.6230 0.0704 -0.9649
O 1.7029 -0.5297 -1.6147
C 2.8463 0.3013 -1.6266
H -2.5099 -2.5335 1.2454
H -0.7827 -1.8759 1.2756
H -3.3933 -0.3217 0.8766
H -1.9146 1.5581 1.5018
H -1.5791 1.1761 -0.1708
H 0.1953 0.6925 2.2723
H -0.2255 -0.5974 -1.1161
H 0.4062 1.0470 -1.4208
H 3.1827 0.5194 -0.6133
H 2.6329 1.2429 -2.1436
H 3.6220 -0.2349 -2.1644

19
C=CC/C=N\COC conformer 2, 0.09 kcal/mol
C 1.1616 2.0146 0.5124
C 0.3516 2.2709 -0.5132
C -0.1099 1.2656 -1.5363
C 0.5917 -0.0606 -1.4202
N 0.2298 -1.0667 -0.7344
C -1.0048 -0.9830 0.0235
O -1.2689 -2.1810 0.6893
C -0.3122 -2.4507 1.6933
H 1.5666 1.0261 0.6856
H 1.4365 2.7949 1.2064
H -0.0318 3.2758 -0.6457
H -1.1910 1.1384 -1.4451
H 0.0687 1.6737 -2.5333
H 1.5291 -0.1576 -1.9642
H -0.9406 -0.1561 0.7444
H -1.8554 -0.8190 -0.6389
H -0.2908 -1.6432 2.4327
H -0.6135 -3.3734 2.1794
H 0.6834 -2.5688 1.2645

19
C=CC/C=N\COC conformer 3, 0.34 kcal/mol
C -1.1379 3.0147 1.8387
C -1.0885 1.8919 1.1247
C 0.0177 1.5484 0.1683
C 0.7757 0.3409 0.6680
N 0.7121 -0.8545 0.2464
C -0.1654 -1.1631 -0.8671
O -0.3028 -2.5421 -1.0301
C 0.9099 -3.1590 -1.4141
H -0.3691 3.7710 1.7485
H -1.9486 3.2075 2.5255
H -1.8702 1.1495 1.2414
H -0.3852 1.3646 -0.8273
H 0.7075 2.3911 0.0998
H 1.4299 0.5246 1.5187
H -1.1751 -0.7855 -0.7026
H 0.2445 -0.7144 -1.7830
H 0.7003 -4.2167 -1.5384
H 1.6783 -3.0213 -0.6536
H 1.2671 -2.7475 -2.3639

19
C=CC/C=N\COC conformer 4, 0.38 kcal/mol
C -1.6484 0.4614 2.1467
C -0.7818 1.3585 1.6810
C -0.6955 1.7776 0.2405
C 0.6695 1.4452 -0.3158
N 1.0181 0.3873 -0.9252
C 0.0239 -0.6396 -1.1688
O 0.5512 -1.6757 -1.9411
C 1.5565 -2.3921 -1.2530
H -2.3708 -0.0126 1.4948
H -1.6618 0.1841 3.1905
H -0.0687 1.8141 2.3590
H -1.4821 1.2873 -0.3318
H -0.8458 2.8561 0.1625
H 1.4510 2.1828 -0.1413
H -0.3399 -1.0285 -0.2076
H -0.8174 -0.2448 -1.7393
H 1.1531 -2.8402 -0.3391
H 1.8968 -3.1788 -1.9189
H 2.3920 -1.7420 -0.9930